Distorted molecules: calculated positions (nm) and forces (kJ/mol/nm, ±9); atoms in the order of the SMILES, hydrogens last

O=[N+]([O-])OCCCc1ccccc1:

Energy above the relaxed shape: 266.8 kJ/mol

atom x y z Fx Fy Fz
O1 -0.0812 0.2983 0.2053 -1934 -2093 -409
N2 -0.1730 0.2126 0.1972 608 890 750
O3 -0.2921 0.2272 0.1986 200 763 -201
O4 -0.1423 0.0757 0.1953 2327 1033 -451
C5 0.0082 0.0582 0.1924 -2761 -4133 3022
C6 0.0152 -0.1045 0.1912 5688 4643 -8310
C7 -0.0426 -0.1635 0.0593 -997 3744 -426
C8 0.0043 -0.0893 -0.0701 -325 -1981 2796
C9 -0.0709 0.0001 -0.1308 -2386 3853 -3179
C10 -0.0335 0.0749 -0.2511 6291 -7716 5248
C11 0.0973 0.0414 -0.2894 530 1190 -2256
C12 0.1801 -0.0574 -0.2285 -1675 3320 -2535
C13 0.1266 -0.1145 -0.1230 2996 -4213 2692
H14 0.0498 0.1044 0.1096 718 757 -1331
H15 0.0419 0.0890 0.2919 250 375 -569
H16 -0.0158 -0.1528 0.2661 -2441 -3014 5940
H17 0.1320 -0.1253 0.1747 -2107 420 882
H18 -0.1508 -0.1511 0.0629 -122 -74 -35
H19 -0.0245 -0.2635 0.0508 728 -2595 -106
H20 -0.1667 0.0295 -0.0963 -866 -193 740
H21 -0.0819 0.1441 -0.2915 -4135 5295 -3106
H22 0.1439 0.0927 -0.3790 -707 -457 1015
H23 0.2751 -0.0682 -0.2724 947 -634 11
H24 0.1905 -0.1949 -0.0755 -826 823 -184

Nc1ccc(C/C=C/CCl)cc1:

Energy above the relaxed shape: 27.7 kJ/mol

atom x y z Fx Fy Fz
N1 -0.1542 0.2311 -0.2980 24 -74 -172
C2 -0.0791 0.1741 -0.1949 -802 951 1112
C3 0.0206 0.0804 -0.2229 -79 107 272
C4 0.0992 0.0287 -0.1208 -9 15 -46
C5 0.0817 0.0687 0.0115 -178 126 -169
C6 0.1640 0.0088 0.1220 -9 12 55
C7 0.1078 -0.1182 0.1799 -31 2 -24
C8 -0.0047 -0.1781 0.1408 27 10 21
C9 -0.0550 -0.3027 0.2041 2 -1 -4
Cl10 -0.0572 -0.4382 0.0856 -3 -3 -3
C11 -0.0178 0.1623 0.0385 -1234 1024 -526
C12 -0.1033 0.2206 -0.0608 4737 -4537 -1320
H13 -0.2440 0.2661 -0.2690 25 -18 -20
H14 -0.1628 0.1728 -0.3796 -18 5 -58
H15 0.0368 0.0485 -0.3251 -33 29 3
H16 0.1755 -0.0442 -0.1447 7 -12 2
H17 0.2652 -0.0119 0.0859 -15 9 -9
H18 0.1757 0.0814 0.2030 -2 -8 -17
H19 0.1656 -0.1632 0.2601 6 -1 6
H20 -0.0639 -0.1366 0.0601 -8 6 -8
H21 0.0082 -0.3345 0.2865 -1 0 2
H22 -0.1576 -0.2928 0.2383 3 -4 1
H23 -0.0339 0.1949 0.1405 95 -64 120
H24 -0.1733 0.2882 -0.0393 -2505 2425 782

C#CCC(=C)CO/C=C\P(C)C:

Energy above the relaxed shape: 158.5 kJ/mol

atom x y z Fx Fy Fz
C1 0.0403 -0.1885 -0.4106 -264 -129 -364
C2 0.0715 -0.1550 -0.2993 526 -432 -2237
C3 0.1362 -0.1134 -0.1842 -5214 -54 5111
C4 0.1768 0.0220 -0.1584 1730 993 -1042
C5 0.1981 0.1005 -0.2638 116 847 -51
C6 0.2200 0.0633 -0.0207 -148 -282 49
O7 0.1141 0.0510 0.0742 50 -5 18
C8 0.0107 0.1371 0.0525 -71 -6 22
C9 -0.1134 0.1049 0.0897 39 5 -21
P10 -0.1557 -0.0589 0.1550 15 -9 -25
C11 -0.3307 -0.0261 0.2001 -27 -14 5
C12 -0.0792 -0.0497 0.3220 9 2 -13
H13 0.0121 -0.2192 -0.5083 -147 -8 67
H14 0.1764 -0.1880 -0.1212 1153 -907 187
H15 0.0213 -0.1118 -0.1006 2376 -118 -1625
H16 0.2452 0.1971 -0.2519 -255 150 -23
H17 0.1699 0.0696 -0.3634 153 -60 5
H18 0.2576 0.1659 -0.0219 -48 -15 -66
H19 0.2984 -0.0025 0.0168 -7 11 -6
H20 0.0373 0.2321 0.0074 3 8 -13
H21 -0.1908 0.1793 0.0755 2 4 2
H22 -0.3704 -0.1121 0.2540 9 14 -11
H23 -0.3899 -0.0133 0.1095 12 2 17
H24 -0.3409 0.0626 0.2627 -5 4 -2
H25 0.0291 -0.0499 0.3108 -2 5 5
H26 -0.1083 -0.1376 0.3794 -5 -10 7
H27 -0.1096 0.0403 0.3754 -1 4 6